**Computed deprotonation enthalpies (gas phase, 298.15 K, from a machine-learned potential, ±0.5 kcal/mol)**

CSCNC(=O)NCc1ccccc1:

ion formed: atom; deprotonation enthalpy (kcal/mol)
CSCNC(=O)[N-]Cc1ccccc1: N; 349.8
CSC[N-]C(=O)NCc1ccccc1: N; 350.6

N#CCC(=S)c1ccc(F)cc1:

N#C[CH-]C(=S)c1ccc(F)cc1: C; 319.4

CC(C)CC(O)=C=O:

CC(C)CC([O-])=C=O: O; 353.0